Reaction energies (calculated, isolated molecules, 298.15 K, machine-learned potential, ±4 kJ/mol)

{"reaction": "Nc1ncnc2cc(C(F)(F)F)ccc12 + nitric acid (O[N+](=O)[O-]) = Nc1nc([N+](=O)[O-])nc2cc(C(F)(F)F)ccc12 + water (O)", "type": "nitration of the aromatic ring with nitric acid", "reaction_enthalpy_kj_per_mol": -108}